A relaxed molecule, calculated positions (bohr). Atoms in the order of the SMILES, hydrogens last

C[C@@H](CC=O)C1CC1:

Bonds of each atom but hydrogen, with their lengths:
C1: C2 2.881, H9 2.060, H10 2.062, H11 2.055
C2: C1 2.881, C3 2.878, C6 2.849, H12 2.068
C3: C2 2.878, C4 2.839, H13 2.070, H14 2.071
C4: C3 2.839, O5 2.282, H15 2.090
O5: C4 2.282
C6: C2 2.849, C7 2.834, C8 2.836, H16 2.049
C7: C6 2.834, C8 2.848, H17 2.039, H18 2.042
C8: C6 2.836, C7 2.848, H19 2.040, H20 2.041

atom  x (bohr)  y (bohr)  z (bohr)
C1    1.907     -2.096    1.939
C2    0.041     -0.661    0.278
C3    -2.369    -0.025    1.716
C4    -4.034    -2.246    2.310
O5    -3.696    -4.368    1.541
C6    1.219     1.714     -0.765
C7    2.838     1.558     -3.086
C8    0.271     2.786     -3.214
H9    3.600     -2.578    0.869
H10   2.485     -0.930    3.539
H11   1.080     -3.834    2.659
H12   -0.479    -1.871    -1.316
H13   -1.944    0.943     3.496
H14   -3.538    1.301     0.637
H15   -5.689    -1.822    3.514
H16   1.807     3.076     0.649
H17   4.479     2.761     -3.213
H18   3.045     -0.279    -3.953
H19   0.192     4.813     -3.431
H20   -1.212    1.760     -4.170